Computed isomers (isolated molecules, 298.15 K, ±0.3 kcal/mol)

**C14H21N5S3**

isomer: enthalpy above the lowest of these (kcal/mol)
C(=C/n1ncnn1)/[C@@H]1CSCN[C@@H]2[C@H]3CCSC[C@H]3S[C@@H]2C1: 3.3
C(=C/n1ncnn1)/[C@@H]1CSCN[C@H]2[C@@H]3CCSC[C@@H]3S[C@H]2C1: 0.9
C(=C/n1ncnn1)/[C@@H]1CSCN[C@@H]2[C@H]3CCSC[C@H]3S[C@H]2C1: 0.7
C(=C/n1ncnn1)/[C@@H]1CSCN[C@@H]2[C@H]3CCSC[C@@H]3S[C@H]2C1: 0.0

**C15H22N2O3**

O=C(N[C@@H]1CCCC[C@H]1OCC1CCC1)c1cnco1: 0.9
O=C(N[C@@H]1CCCC[C@@H]1OCC1CCC1)c1cnco1: 0.0